**Computed enthalpies of isomers (isolated molecules, 298.15 K, from a machine-learned potential, ±1.1 kJ/mol)**

C11H18N5O4PS:

{"isomer": "CN(C/C=N/OP(C)C)/C(=N\\O)c1nccc(S(C)(=O)=O)n1", "delta_h_relative_to_the_lowest_isomer_listed_kj_per_mol": 4.8}
{"isomer": "CN(C/C=N\\OP(C)C)/C(=N\\O)c1nccc(S(C)(=O)=O)n1", "delta_h_relative_to_the_lowest_isomer_listed_kj_per_mol": 1.7}
{"isomer": "CN(C/C=N\\OP(C)C)/C(=N/O)c1nccc(S(C)(=O)=O)n1", "delta_h_relative_to_the_lowest_isomer_listed_kj_per_mol": 1.2}
{"isomer": "CN(C/C=N/OP(C)C)/C(=N/O)c1nccc(S(C)(=O)=O)n1", "delta_h_relative_to_the_lowest_isomer_listed_kj_per_mol": 0.0}

C20H27N2PS:

{"isomer": "C#Cc1c(/N=C/[C@H]2CS[C@H]3CCC[C@H]23)cc(CCP(C)C)nc1C", "delta_h_relative_to_the_lowest_isomer_listed_kj_per_mol": 28.9}
{"isomer": "C#Cc1c(/N=C\\[C@H]2CS[C@H]3CCC[C@H]23)cc(CCP(C)C)nc1C", "delta_h_relative_to_the_lowest_isomer_listed_kj_per_mol": 21.2}
{"isomer": "C#Cc1c(/N=C/[C@H]2CS[C@H]3CCC[C@@H]23)cc(CCP(C)C)nc1C", "delta_h_relative_to_the_lowest_isomer_listed_kj_per_mol": 2.4}
{"isomer": "C#Cc1c(/N=C/[C@H]2CS[C@@H]3CCC[C@H]23)cc(CCP(C)C)nc1C", "delta_h_relative_to_the_lowest_isomer_listed_kj_per_mol": 0.0}

C4H6N2O3:

{"isomer": "C/C=N\\C(=O)C[N+](=O)[O-]", "delta_h_relative_to_the_lowest_isomer_listed_kj_per_mol": 2.8}
{"isomer": "C/C=N/C(=O)C[N+](=O)[O-]", "delta_h_relative_to_the_lowest_isomer_listed_kj_per_mol": 0.0}

C10H18OS:

{"isomer": "C=C[C@H](CCO)C[C@@H](C=C)SC", "delta_h_relative_to_the_lowest_isomer_listed_kj_per_mol": 0.4}
{"isomer": "C=C[C@H](CCO)C[C@H](C=C)SC", "delta_h_relative_to_the_lowest_isomer_listed_kj_per_mol": 0.0}